## Acidities, calculated (isolated molecules, 298.15 K, ±2 kJ/mol)

### COC(=O)CN=CCC(F)(F)F

ion formed: atom | deprotonation enthalpy (kJ/mol)
COC(=O)[CH-]N=CCC(F)(F)F: C | 1466.2

### COC(=O)CN=CCC=O

COC(=O)CN=C[CH-]C=O: C | 1420.5
COC(=O)[CH-]N=CCC=O: C | 1471.6

### COC(=O)CN=CCCN

COC(=O)[CH-]N=CCCN: C | 1489.9
COC(=O)CN=CCC[NH-]: N | 1626.8

### COC(=O)CN=CCCc1ccccc1

COC(=O)[CH-]N=CCCc1ccccc1: C | 1485.8

### COC(=O)CN=CCNC(C)=O

COC(=O)[CH-]N=CCNC(C)=O: C | 1469.8
COC(=O)CN=CC[N-]C(C)=O: N | 1482.7
[CH2-]C(=O)NCC=NCC(=O)OC: C | 1556.4

### COC(=O)CN=CCO

COC(=O)[CH-]N=CCO: C | 1473.7
COC(=O)CN=CC[O-]: O | 1531.6

### COC(=O)CN=CC[N+](=O)[O-]

COC(=O)CN=C[CH-][N+](=O)[O-]: C | 1388.7
COC(=O)[CH-]N=CC[N+](=O)[O-]: C | 1437.2